Bond lengths and angles, calculated (gas phase, atoms numbered as in the SMILES, hydrogens last)

O/N=C/[C@@H]1CCC[C@H]2CCNC[C@H]21:

bond: length (Å)
- O1-N2: 1.409
- N2=C3: 1.272
- C3-C4: 1.493
- C4-C5: 1.533
- C5-C6: 1.523
- C6-C7: 1.524
- C7-C8: 1.527
- C8-C9: 1.530
- C9-C10: 1.520
- C10-N11: 1.456
- N11-C12: 1.456
- C12-C13: 1.527
- C13-C4: 1.538
- C13-C8: 1.537

angle: value (degrees)
- O1-N2-C3: 110.5
- N2-C3-C4: 120.6
- C3-C4-C5: 109.3
- C3-C4-C13: 110.1
- C5-C4-C13: 110.8
- C4-C5-C6: 111.8
- C5-C6-C7: 110.7
- C6-C7-C8: 112.2
- C7-C8-C9: 112.4
- C7-C8-C13: 111.3
- C9-C8-C13: 111.2
- C8-C9-C10: 110.8
- C9-C10-N11: 108.8
- C10-N11-C12: 111.1

O/N=C/[C@@H]1CCC[C@@H]2NCCC[C@@H]12:

bond: length (Å)
- O1-N2: 1.407
- N2=C3: 1.272
- C3-C4: 1.492
- C4-C5: 1.532
- C5-C6: 1.524
- C6-C7: 1.523
- C7-C8: 1.518
- C8-N9: 1.457
- N9-C10: 1.458
- C10-C11: 1.519
- C11-C12: 1.524
- C12-C13: 1.526
- C13-C4: 1.535
- C13-C8: 1.528

angle: value (degrees)
- O1-N2-C3: 110.5
- N2-C3-C4: 120.4
- C3-C4-C5: 109.9
- C3-C4-C13: 110.7
- C5-C4-C13: 110.9
- C4-C5-C6: 111.4
- C5-C6-C7: 110.8
- C6-C7-C8: 110.9
- C7-C8-N9: 110.2
- C7-C8-C13: 111.4
- N9-C8-C13: 109.0
- C8-N9-C10: 112.1
- N9-C10-C11: 109.2
- C10-C11-C12: 110.4

O/N=C/[C@@H]1CCC[C@@H]2NCCC[C@H]12:

bond: length (Å)
- O1-N2: 1.411
- N2=C3: 1.274
- C3-C4: 1.496
- C4-C5: 1.535
- C5-C6: 1.524
- C6-C7: 1.523
- C7-C8: 1.523
- C8-N9: 1.461
- N9-C10: 1.461
- C10-C11: 1.519
- C11-C12: 1.528
- C12-C13: 1.532
- C13-C4: 1.544
- C13-C8: 1.532

angle: value (degrees)
- O1-N2-C3: 110.3
- N2-C3-C4: 118.5
- C3-C4-C5: 110.2
- C3-C4-C13: 114.9
- C5-C4-C13: 110.1
- C4-C5-C6: 112.0
- C5-C6-C7: 110.1
- C6-C7-C8: 112.6
- C7-C8-N9: 110.5
- C7-C8-C13: 112.0
- N9-C8-C13: 109.6
- C8-N9-C10: 111.0
- N9-C10-C11: 109.5
- C10-C11-C12: 110.9

O/N=C/[C@@H]1CCCC[C@@H]1C(F)F:

bond: length (Å)
- O1-N2: 1.404
- N2=C3: 1.271
- C3-C4: 1.497
- C4-C5: 1.528
- C5-C6: 1.525
- C6-C7: 1.524
- C7-C8: 1.525
- C8-C9: 1.531
- C9-C10: 1.515
- C10-F11: 1.361
- C10-F12: 1.363
- C9-C4: 1.544

angle: value (degrees)
- O1-N2-C3: 110.5
- N2-C3-C4: 120.5
- C3-C4-C5: 113.5
- C3-C4-C9: 112.2
- C5-C4-C9: 112.2
- C4-C5-C6: 111.1
- C5-C6-C7: 111.4
- C6-C7-C8: 110.8
- C7-C8-C9: 112.5
- C8-C9-C10: 111.6
- C8-C9-C4: 109.7
- C10-C9-C4: 112.3
- C9-C10-F11: 110.0
- C9-C10-F12: 110.2

O/N=C/[C@@H]1CCCC[C@H]1C(F)F:

bond: length (Å)
- O1-N2: 1.403
- N2=C3: 1.273
- C3-C4: 1.494
- C4-C5: 1.533
- C5-C6: 1.523
- C6-C7: 1.523
- C7-C8: 1.523
- C8-C9: 1.528
- C9-C10: 1.512
- C10-F11: 1.361
- C10-F12: 1.362
- C9-C4: 1.537

angle: value (degrees)
- O1-N2-C3: 110.6
- N2-C3-C4: 120.1
- C3-C4-C5: 109.5
- C3-C4-C9: 111.3
- C5-C4-C9: 110.2
- C4-C5-C6: 112.0
- C5-C6-C7: 110.9
- C6-C7-C8: 110.8
- C7-C8-C9: 111.2
- C8-C9-C10: 111.1
- C8-C9-C4: 111.3
- C10-C9-C4: 111.0
- C9-C10-F11: 110.6
- C9-C10-F12: 110.1